## Computed bonds broken and formed (isolated molecules, 298.15 K, bond dissociation enthalpies in kJ/mol, ±2 kJ/mol)

FC(CC(F)(F)F)Oc1ccccc1 + ammonia, N → aniline, Nc1ccccc1 + OC(F)CC(F)(F)F; broken C-O in FC(CC(F)(F)F)Oc1ccccc1 424.8, N-H in ammonia, N 448.6; formed C-N in aniline, Nc1ccccc1 434.9, O-H in OC(F)CC(F)(F)F 448.4; ΔH 873.4 - 883.3 = -9.9 kJ/mol

FC(CC1CC1)OC(F)(F)F + hydrogen fluoride, F → fluoromethylcyclopropane, FCC1CC1 + FCOC(F)(F)F; broken C-C in FC(CC1CC1)OC(F)(F)F 394.9, F-H in hydrogen fluoride, F 570.3; formed C-F in fluoromethylcyclopropane, FCC1CC1 461.6, C-H in FCOC(F)(F)F 428.4; ΔH 965.2 - 890.0 = 75.2 kJ/mol

FC(COc1ccccc1)C1CCC1 + water, O → OCOc1ccccc1 + fluoromethylcyclobutane, FCC1CCC1; broken C-C in FC(COc1ccccc1)C1CCC1 368.1, O-H in water, O 496.4; formed C-O in OCOc1ccccc1 410.2, C-H in fluoromethylcyclobutane, FCC1CCC1 411.7; ΔH 864.5 - 821.9 = 42.6 kJ/mol

FC(Cc1ccc(Cl)cc1)C1CC1 + hydrogen, [H][H] → hydrogen chloride, Cl + FC(Cc1ccccc1)C1CC1; broken Cl-C in FC(Cc1ccc(Cl)cc1)C1CC1 406.3, H-H in hydrogen, [H][H] 435.4; formed Cl-H in hydrogen chloride, Cl 431.1, C-H in FC(Cc1ccccc1)C1CC1 472.4; ΔH 841.7 - 903.5 = -61.8 kJ/mol